Reaction enthalpies from bond strengths (calculated, isolated molecules, 298.15 K, bond dissociation enthalpies in kJ/mol, machine-learned potential, ±2 kJ/mol)

C=CCCOC(C)=O + CCl (chloromethane) -> COC(C)=O (methyl acetate) + C=CCCCl; broken O-C in C=CCCOC(C)=O 373.7, C-Cl in CCl (chloromethane) 349.7; formed O-C in COC(C)=O (methyl acetate) 364.8, C-Cl in C=CCCCl 355.4; ΔH 723.4 - 720.2 = 3.2 kJ/mol

NCC(=O)C=CCC(=O)O + Br (hydrogen bromide) -> O=C(O)CC=CC(=O)CBr + N (ammonia); broken C-N in NCC(=O)C=CCC(=O)O 336.4, Br-H in Br (hydrogen bromide) 364.7; formed C-Br in O=C(O)CC=CC(=O)CBr 261.2, N-H in N (ammonia) 448.6; ΔH 701.1 - 709.8 = -8.7 kJ/mol

N#CCc1ccnc(C=O)n1 + C (methane) -> CCC#N + O=Cc1ncccn1; broken C-C in N#CCc1ccnc(C=O)n1 383.6, C-H in C (methane) 438.0; formed C-C in CCC#N 350.1, C-H in O=Cc1ncccn1 447.1; ΔH 821.6 - 797.2 = 24.4 kJ/mol

NCCN=CC[N+](=O)[O-] + ClCl (chlorine) -> NC(Cl)CN=CC[N+](=O)[O-] + Cl (hydrogen chloride); broken C-H in NCCN=CC[N+](=O)[O-] 383.3, Cl-Cl in ClCl (chlorine) 242.0; formed C-Cl in NC(Cl)CN=CC[N+](=O)[O-] 338.2, H-Cl in Cl (hydrogen chloride) 431.1; ΔH 625.3 - 769.3 = -144.0 kJ/mol